Reaction enthalpies from bond strengths, computed (isolated molecules, 298.15 K, bond dissociation enthalpies in kJ/mol, machine-learned potential, ±2 kJ/mol)

CC(=O)Nc1cc([N+](=O)[O-])n[nH]1 + F (hydrogen fluoride) -> CF (fluoromethane) + O=CNc1cc([N+](=O)[O-])n[nH]1
Broken: C-C in CC(=O)Nc1cc([N+](=O)[O-])n[nH]1 386.2, F-H in F (hydrogen fluoride) 570.3
Formed: C-F in CF (fluoromethane) 461.5, C-H in O=CNc1cc([N+](=O)[O-])n[nH]1 406.4
ΔH = 956.5 - 867.9 = 88.6 kJ/mol

CC(=O)Oc1cc(CO)[nH]n1 + F (hydrogen fluoride) -> CC(=O)Oc1cc(F)[nH]n1 + CO (methanol)
Broken: C-C in CC(=O)Oc1cc(CO)[nH]n1 448.3, F-H in F (hydrogen fluoride) 570.3
Formed: C-F in CC(=O)Oc1cc(F)[nH]n1 535.8, C-H in CO (methanol) 401.6
ΔH = 1018.6 - 937.4 = 81.2 kJ/mol